**Electron affinities of radicals (calculated, gas phase, 298.15 K, machine-learned potential, ±0.02 eV)**

radical	anion	electron affinity (eV)
[NH]c1cccc(C2CC2)c1	[NH-]c1cccc(C2CC2)c1	1.631
[NH]c1cccc(-c2ccccc2)c1	[NH-]c1cccc(-c2ccccc2)c1	1.788
[NH]c1cccc(CO)c1	[NH-]c1cccc(CO)c1	1.811
[NH]c1cccc(C=O)c1	[NH-]c1cccc(C=O)c1	2.077
Nc1cccc(C[O])c1	Nc1cccc(C[O-])c1	2.104
N#Cc1cccc([NH])c1	N#Cc1cccc([NH-])c1	2.285
N#Cc1cccc([O])c1	N#Cc1cccc([O-])c1	2.966
[NH]C(=O)c1cccc(-c2ccccc2)c1	[NH-]C(=O)c1cccc(-c2ccccc2)c1	3.131
[O]C(=O)c1cccc(Br)c1	O=C([O-])c1cccc(Br)c1	3.862